Computed conformers (isolated molecules, atoms numbered as in the SMILES, hydrogens last, ±0.4 kJ/mol)

CP(C)c1nonc1C(F)(F)C(C)(C)[C@H](CCl)CS(N)(=O)=O:

conformer,shape,energy above the lowest (kJ/mol)
1,C1-P2-C4-N5 -8°; N7-C8-C9-F10 -169°; C8-C9-C12-C13 -75°; C9-C12-C15-C16 -172°; C12-C15-C16-Cl17 102°,0.0
2,C1-P2-C4-N5 7°; N7-C8-C9-F10 -143°; C8-C9-C12-C13 -42°; C9-C12-C15-C16 -146°; C12-C15-C16-Cl17 -67°,1.9
3,C1-P2-C4-N5 -1°; N7-C8-C9-F10 -41°; C8-C9-C12-C13 -176°; C9-C12-C15-C16 76°; C12-C15-C16-Cl17 114°,4.2
4,C1-P2-C4-N5 -90°; N7-C8-C9-F10 36°; C8-C9-C12-C13 174°; C9-C12-C15-C16 -81°; C12-C15-C16-Cl17 -85°,4.5
5,C1-P2-C4-N5 0°; N7-C8-C9-F10 44°; C8-C9-C12-C13 53°; C9-C12-C15-C16 63°; C12-C15-C16-Cl17 -91°,11.4

O=N[C@H](C[SiH3])CC(=O)O:

conformer,shape,energy above the lowest (kJ/mol)
1,O1-N2-C3-C4 120°; N2-C3-C4-Si5 170°; N2-C3-C6-C7 -155°; C3-C6-C7-O8 15°; C6-C7-O9-H18 -178°,0.0
2,O1-N2-C3-C4 130°; N2-C3-C4-Si5 -70°; N2-C3-C6-C7 -69°; C3-C6-C7-O8 -23°; C6-C7-O9-H18 179°,2.6
3,O1-N2-C3-C4 -116°; N2-C3-C4-Si5 -44°; N2-C3-C6-C7 -173°; C3-C6-C7-O8 6°; C6-C7-O9-H18 -179°,5.7
4,O1-N2-C3-C4 -103°; N2-C3-C4-Si5 179°; N2-C3-C6-C7 59°; C3-C6-C7-O8 62°; C6-C7-O9-H18 180°,6.6
5,O1-N2-C3-C4 -114°; N2-C3-C4-Si5 73°; N2-C3-C6-C7 -177°; C3-C6-C7-O8 -101°; C6-C7-O9-H18 -178°,8.0

CS(=O)(=O)CC(=O)/C=C/CBr:

conformer,shape,energy above the lowest (kJ/mol)
1,C1-S2-C5-C6 63°; S2-C5-C6-O7 -87°; C5-C6-C8-C9 -11°; C8-C9-C10-Br11 -117°,0.0
2,C1-S2-C5-C6 -66°; S2-C5-C6-O7 94°; C5-C6-C8-C9 -171°; C8-C9-C10-Br11 -116°,2.3
3,C1-S2-C5-C6 63°; S2-C5-C6-O7 -98°; C5-C6-C8-C9 174°; C8-C9-C10-Br11 -115°,3.5
4,C1-S2-C5-C6 -61°; S2-C5-C6-O7 87°; C5-C6-C8-C9 11°; C8-C9-C10-Br11 -115°,4.0

CS(=O)(=O)CC(=O)/C=C\CBr:

conformer,shape,energy above the lowest (kJ/mol)
1,C1-S2-C5-C6 -67°; S2-C5-C6-O7 90°; C5-C6-C8-C9 -158°; C8-C9-C10-Br11 122°,0.0
2,C1-S2-C5-C6 63°; S2-C5-C6-O7 -95°; C5-C6-C8-C9 169°; C8-C9-C10-Br11 106°,1.3
3,C1-S2-C5-C6 -66°; S2-C5-C6-O7 93°; C5-C6-C8-C9 172°; C8-C9-C10-Br11 -153°,4.4

OC[C@H]1CS[C@H]2CCC[C@H]2[C@H]1/C=N\O:

conformer,shape,energy above the lowest (kJ/mol)
1,H15-O1-C2-C3 82°; O1-C2-C3-C4 175°; C10-C11-C12-N13 -140°; C12-N13-O14-H31 177°; hydrogen bond O1-H···O14 2.06 Å,0.0
2,H15-O1-C2-C3 -77°; O1-C2-C3-C4 -60°; C10-C11-C12-N13 -138°; C12-N13-O14-H31 175°; hydrogen bond O1-H···O14 1.96 Å,4.9
3,H15-O1-C2-C3 -170°; O1-C2-C3-C4 69°; C10-C11-C12-N13 -149°; C12-N13-O14-H31 179°; C2 on C3 axial; C7 on C6 equatorial; C9 on C10 axial; C12 on C11 equatorial,5.6
4,H15-O1-C2-C3 42°; O1-C2-C3-C4 -69°; C10-C11-C12-N13 -146°; C12-N13-O14-H31 178°; C2 on C3 axial; C7 on C6 equatorial; C9 on C10 axial; C12 on C11 equatorial,7.8
5,H15-O1-C2-C3 -169°; O1-C2-C3-C4 71°; C10-C11-C12-N13 -78°; C12-N13-O14-H31 -177°; C2 on C3 axial; C7 on C6 equatorial; C9 on C10 axial; C12 on C11 equatorial,8.0

OC[C@H]1CS[C@@H]2CCC[C@H]2[C@H]1/C=N/O:

conformer,shape,energy above the lowest (kJ/mol)
1,H15-O1-C2-C3 77°; O1-C2-C3-C4 -175°; C10-C11-C12-N13 -138°; C12-N13-O14-H31 -178°; C2 on C3 equatorial; C7 on C6 equatorial; C9 on C10 equatorial; C12 on C11 axial; hydrogen bond O1-H···N13 2.23 Å,0.0
2,H15-O1-C2-C3 -78°; O1-C2-C3-C4 -52°; C10-C11-C12-N13 -125°; C12-N13-O14-H31 -178°; C2 on C3 equatorial; C7 on C6 equatorial; C9 on C10 equatorial; C12 on C11 axial,6.8
3,H15-O1-C2-C3 -178°; O1-C2-C3-C4 64°; C10-C11-C12-N13 -120°; C12-N13-O14-H31 -179°; C2 on C3 equatorial; C7 on C6 equatorial; C9 on C10 equatorial; C12 on C11 axial,6.9
4,H15-O1-C2-C3 67°; O1-C2-C3-C4 61°; C10-C11-C12-N13 -119°; C12-N13-O14-H31 179°; C2 on C3 equatorial; C7 on C6 equatorial; C9 on C10 equatorial; C12 on C11 axial,7.9